# Enthalpies of isomers of C9H9N3O4S (calculated, gas phase, 298.15 K, from a machine-learned potential, ±3 kJ/mol)

isomer,relative enthalpy (kJ/mol)
C=C(NC(C)=O)OC(=O)c1ncsc1C(N)=O,0.0
NS(=O)(=O)c1cc[nH]c1C(=O)Nc1ccoc1,83.8
COC(=O)NC(=S)Nc1ccc([N+](=O)[O-])cc1,227.8
C=Cc1coc(S(N)(=O)=O)c1N(C#N)C(C)=O,229.0
Cc1ccc2c([N+](=O)[O-])c(S(N)(=O)=O)[nH]c2c1,294.5
COC(=O)c1snnc1C#C/C=N/OCCO,500.2